Distorted molecules, computed forces (meV/Å, ±9) and positions (Å). Atoms in the order of the SMILES, hydrogens last

# CC(=O)/C=C\N=[N+]=[N-]

Energy above the relaxed shape: 868 meV

C1: force (3324, 1727, -1692); at (-0.379, 1.287, 1.125)
C2: force (1648, -1558, 2096); at (0.591, 0.250, 1.430)
O3: force (-1202, 371, -2091); at (1.210, 0.189, 2.519)
C4: force (2755, 104, 5657); at (0.835, -0.839, 0.455)
C5: force (-3547, -698, -7008); at (0.337, -1.000, -0.683)
N6: force (1811, -8, 3520); at (-0.603, -0.087, -1.384)
N7: force (673, 217, 979); at (-0.969, -0.476, -2.461)
N8: force (-1336, -892, -3302); at (-1.353, -0.674, -3.478)
H9: force (-330, 1628, 2339); at (-0.381, 1.965, 1.886)
H10: force (-158, -538, 258); at (-0.002, 1.880, 0.261)
H11: force (-3344, -1443, -848); at (-1.297, 0.996, 0.855)
H12: force (-582, 726, -531); at (1.506, -1.626, 0.869)
H13: force (288, 364, 621); at (0.497, -1.887, -1.320)

# O=C(Cc1ccccc1)C(=O)Cc1ccco1

Energy above the relaxed shape: 5714 meV

O1: force (-8666, -1124, -908); at (-1.669, -2.348, -0.510)
C2: force (5791, -1002, 5161); at (-0.551, -2.172, -0.510)
C3: force (7624, 5370, -9705); at (0.224, -2.443, 0.837)
C4: force (-4212, 930, 3158); at (0.713, -1.064, 1.229)
C5: force (5279, 2891, -2251); at (1.866, -0.490, 0.975)
C6: force (1332, -756, -437); at (2.235, 0.870, 1.357)
C7: force (-1349, -4249, -1353); at (1.411, 1.610, 2.143)
C8: force (-169, -3359, -1724); at (0.188, 1.079, 2.520)
C9: force (-2038, -1839, 442); at (-0.186, -0.217, 2.049)
C10: force (7289, 1461, -5496); at (0.104, -1.701, -1.671)
O11: force (-6124, 837, 1884); at (1.379, -1.960, -1.978)
C12: force (-340, -6439, 1110); at (-0.714, -0.714, -2.657)
C13: force (-3398, 5957, 4440); at (-0.977, 0.427, -1.960)
C14: force (12034, 7758, -511); at (-2.126, 0.841, -1.258)
C15: force (3367, -3391, -1140); at (-1.803, 2.248, -0.703)
C16: force (-4917, -1213, -870); at (-0.395, 2.373, -0.929)
O17: force (1537, -518, -378); at (-0.002, 1.362, -1.739)
H18: force (-1288, 60, 1163); at (1.175, -2.938, 0.417)
H19: force (-4724, -4474, 6234); at (-0.215, -2.877, 1.521)
H20: force (-892, -344, 721); at (2.649, -0.900, 0.291)
H21: force (-1504, -1261, 5); at (3.243, 1.352, 1.109)
H22: force (1399, 4671, 1484); at (1.618, 2.512, 2.449)
H23: force (-1573, 820, 1169); at (-0.409, 1.662, 3.123)
H24: force (3322, 2347, -565); at (-1.302, -0.825, 2.314)
H25: force (1156, 303, -2142); at (-0.067, -0.635, -3.449)
H26: force (1202, 1075, -140); at (-1.667, -1.309, -2.855)
H27: force (-10390, -5157, 191); at (-2.932, 0.458, -1.242)
H28: force (-685, 197, 321); at (-2.352, 2.925, -0.103)
H29: force (935, 453, 138); at (0.207, 3.231, -0.847)